# Computed enthalpies of isomers of C5H7NO2 (isolated molecules, 298.15 K, ±0.8 kJ/mol)

isomer: enthalpy above the lowest of these (kJ/mol)
C/C(=C\C=O)C(N)=O: 0.0
C/C(=C/C=O)C(N)=O: 2.6